Computed isomers of C7H12N2Si (isolated molecules, 298.15 K, ±1.9 kJ/mol)

isomer: ΔH relative to the lowest isomer listed (kJ/mol)
- C=C[C@@H]([SiH3])N/C=C\CC#N: 249.6
- C=C[C@@H](CC#N)N/C=C/[SiH3]: 225.9
- C[Si](C)(C)/C=C/C=N/C#N: 101.3
- NC[SiH2]c1ccc(N)cc1: 67.4
- C[Si](C)(C)[C@@H](C#N)CC#N: 0.0